# Acidities of CSc1ccc(NC(C)=O)cn1, computed (gas phase, 298.15 K, ±0.5 kcal/mol)

ion formed,atom,deprotonation enthalpy (kcal/mol)
CSc1ccc([N-]C(C)=O)cn1,N,342.2
[CH2-]C(=O)Nc1ccc(SC)nc1,C,362.6